# Deprotonation enthalpies, computed (gas phase, 298.15 K, machine-learned potential, ±0.5 kcal/mol)

## CC#CCC(=O)SCCO

ion formed          atom  deprotonation enthalpy (kcal/mol)
CC#C[CH-]C(=O)SCCO  C     339.7
CC#CCC(=O)SCC[O-]   O     367.2

## C1CNCCN1

ion formed   atom  deprotonation enthalpy (kcal/mol)
C1CNCC[N-]1  N     391.2

## N#Cc1ccc(CCCC=O)cc1

ion formed               atom  deprotonation enthalpy (kcal/mol)
N#Cc1ccc(CC[CH-]C=O)cc1  C     351.8

## CON(CC(C)=O)C(=O)O

ion formed               atom  deprotonation enthalpy (kcal/mol)
CON(CC(C)=O)C(=O)[O-]    O     330.7
[CH2-]C(=O)CN(OC)C(=O)O  C     358.5